## Calculated interaction energies of furan, c1ccoc1 and chlorobenzene, Clc1ccccc1, C···C (gas phase, molecules kept rigid in the shapes that they have in contact, zero with the same shapes far apart, ±0.4 kJ/mol)

distance (Å)	interaction energy (kJ/mol)
3.22	-6
3.42	-11
3.62	-12
3.82	-11
4.02	-10
4.32	-8
4.62	-6
5.12	-4
5.62	-2
6.62	-1
7.62	-1
9.62	0